Computed positions (Å), a relaxed molecule. Atoms in the order of the SMILES, hydrogens last

24
C8H13O2P
C 2.657 1.443 1.073
C 1.326 1.633 1.757
O 1.138 2.555 2.528
C 0.233 0.677 1.482
C 0.339 -0.369 0.652
C -0.765 -1.316 0.364
C -0.295 -2.730 0.153
O 0.831 -3.026 -0.169
P -1.750 -0.922 -1.204
C -0.382 -0.464 -2.336
C -2.374 0.742 -0.763
H 3.339 2.211 1.422
H 2.543 1.520 -0.008
H 3.067 0.458 1.291
H -0.686 0.875 2.021
H 1.270 -0.563 0.134
H -1.524 -1.311 1.151
H -1.075 -3.502 0.264
H 0.188 0.393 -1.978
H 0.287 -1.315 -2.466
H -0.811 -0.221 -3.308
H -1.580 1.404 -0.417
H -2.837 1.172 -1.650
H -3.140 0.657 0.007

Bonds of each atom but hydrogen, with their lengths:
C1: C2 1.508, H12 1.085, H13 1.090, H14 1.089
C2: C1 1.508, O3 1.216, C4 1.478
O3: C2 1.216
C4: C2 1.478, C5 1.339, H15 1.084
C5: C4 1.339, C6 1.483, H16 1.083
C6: C5 1.483, C7 1.505, P9 1.893, H17 1.093
C7: C6 1.505, O8 1.208, H18 1.103
O8: C7 1.208
P9: C6 1.893, C10 1.834, C11 1.831
C10: P9 1.834, H19 1.090, H20 1.090, H21 1.090
C11: P9 1.831, H22 1.090, H23 1.089, H24 1.089

Double bonds: C2=O3, C4=C5, C7=O8

SMILES: CC(=O)/C=C/[C@H](C=O)P(C)C